Computed conformers (gas phase, atoms numbered as in the SMILES, hydrogens last, ±0.1 kcal/mol)

**C[P@@](C[N+](=O)[O-])c1nc(S)nc2ccc3cc(F)ccc3c12**

| conformer | shape | energy above the lowest (kcal/mol) |
| --- | --- | --- |
| 1 | C1-P2-C3-N4 45°; P2-C3-N4-O5 -97°; C1-P2-C7-N8 16°; N8-C9-S10-H28 -179° | 0.00 |
| 2 | C1-P2-C3-N4 46°; P2-C3-N4-O5 -96°; C1-P2-C7-N8 16°; N8-C9-S10-H28 0° | 0.31 |
| 3 | C1-P2-C3-N4 57°; P2-C3-N4-O5 -45°; C1-P2-C7-N8 -115°; N8-C9-S10-H28 5° | 1.28 |
| 4 | C1-P2-C3-N4 -80°; P2-C3-N4-O5 80°; C1-P2-C7-N8 -113°; N8-C9-S10-H28 180° | 1.78 |

**C[P@@](C[N+](=O)[O-])c1nn[nH]n1**

| conformer | shape | energy above the lowest (kcal/mol) |
| --- | --- | --- |
| 1 | C1-P2-C3-N4 38°; P2-C3-N4-O5 81°; C1-P2-C7-N8 -171° | 0.00 |
| 2 | C1-P2-C3-N4 -175°; P2-C3-N4-O5 111°; C1-P2-C7-N8 -51° | 2.19 |
| 3 | C1-P2-C3-N4 -89°; P2-C3-N4-O5 60°; C1-P2-C7-N8 -126° | 2.20 |
| 4 | C1-P2-C3-N4 -90°; P2-C3-N4-O5 56°; C1-P2-C7-N8 38° | 2.21 |

**C[P@@](C[Si](C)(C)C)[C@H]1C[C@@]([Si](C)(C)C)(S(N)(=O)=O)C1**

| conformer | shape | energy above the lowest (kcal/mol) |
| --- | --- | --- |
| 1 | C1-P2-C3-Si4 -93°; P2-C3-Si4-C5 -67°; C1-P2-C8-C9 -173°; C9-C10-Si11-C12 -167°; C9-C10-S15-N16 49° | 0.00 |
| 2 | C1-P2-C3-Si4 -176°; P2-C3-Si4-C5 59°; C1-P2-C8-C9 -49°; C9-C10-Si11-C12 -63°; C9-C10-S15-N16 154° | 0.01 |
| 3 | C1-P2-C3-Si4 -87°; P2-C3-Si4-C5 56°; C1-P2-C8-C9 80°; C9-C10-Si11-C12 -168°; C9-C10-S15-N16 50° | 0.12 |
| 4 | C1-P2-C3-Si4 -174°; P2-C3-Si4-C5 177°; C1-P2-C8-C9 -49°; C9-C10-Si11-C12 69°; C9-C10-S15-N16 51° | 0.18 |
| 5 | C1-P2-C3-Si4 -85°; P2-C3-Si4-C5 -64°; C1-P2-C8-C9 -39°; C9-C10-Si11-C12 57°; C9-C10-S15-N16 156° | 0.53 |

**C[P@@](C[Si](C)(C)C)[C@H]1C[C@]([Si](C)(C)C)(S(N)(=O)=O)C1**

| conformer | shape | energy above the lowest (kcal/mol) |
| --- | --- | --- |
| 1 | C1-P2-C3-Si4 -89°; P2-C3-Si4-C5 55°; C1-P2-C8-C9 80°; C9-C10-Si11-C12 -172°; C9-C10-S15-N16 -44° | 0.00 |
| 2 | C1-P2-C3-Si4 172°; P2-C3-Si4-C5 34°; C1-P2-C8-C9 -46°; C9-C10-Si11-C12 -45°; C9-C10-S15-N16 -41° | 0.77 |
| 3 | C1-P2-C3-Si4 -88°; P2-C3-Si4-C5 176°; C1-P2-C8-C9 -167°; C9-C10-Si11-C12 -165°; C9-C10-S15-N16 -159° | 0.82 |
| 4 | C1-P2-C3-Si4 -90°; P2-C3-Si4-C5 172°; C1-P2-C8-C9 -169°; C9-C10-Si11-C12 35°; C9-C10-S15-N16 -56° | 0.90 |
| 5 | C1-P2-C3-Si4 -177°; P2-C3-Si4-C5 177°; C1-P2-C8-C9 -49°; C9-C10-Si11-C12 147°; C9-C10-S15-N16 63° | 1.03 |

**C[P@@](C[Si](C)(C)C)c1ncn[nH]1**

| conformer | shape | energy above the lowest (kcal/mol) |
| --- | --- | --- |
| 1 | C1-P2-C3-Si4 177°; P2-C3-Si4-C5 -58°; C1-P2-C8-N9 -60° | 0.00 |
| 2 | C1-P2-C3-Si4 178°; P2-C3-Si4-C5 -172°; C1-P2-C8-N9 -61° | 0.03 |
| 3 | C1-P2-C3-Si4 -87°; P2-C3-Si4-C5 -65°; C1-P2-C8-N9 -48° | 1.29 |

**C[P@@](C[Si](C)(C)C)c1occ2c(NN)cccc12**

| conformer | shape | energy above the lowest (kcal/mol) |
| --- | --- | --- |
| 1 | C1-P2-C3-Si4 172°; P2-C3-Si4-C5 174°; C1-P2-C8-O9 132°; C11-C12-N13-N14 164°; C12-N13-N14-H35 82° | 0.00 |
| 2 | C1-P2-C3-Si4 -90°; P2-C3-Si4-C5 51°; C1-P2-C8-O9 -49°; C11-C12-N13-N14 -165°; C12-N13-N14-H35 35° | 0.12 |
| 3 | C1-P2-C3-Si4 -86°; P2-C3-Si4-C5 179°; C1-P2-C8-O9 -49°; C11-C12-N13-N14 165°; C12-N13-N14-H35 82° | 0.16 |
| 4 | C1-P2-C3-Si4 173°; P2-C3-Si4-C5 56°; C1-P2-C8-O9 132°; C11-C12-N13-N14 -168°; C12-N13-N14-H35 -150° | 1.52 |
| 5 | C1-P2-C3-Si4 173°; P2-C3-Si4-C5 56°; C1-P2-C8-O9 131°; C11-C12-N13-N14 -39°; C12-N13-N14-H35 154° | 2.09 |